# Enthalpies of homolysis of CCC=CCN[N+](=O)[O-], computed (gas phase, 298.15 K, from a machine-learned potential, ±0.02 eV)

| bond | radicals formed | enthalpy of homolysis (eV) |
| --- | --- | --- |
| C-C | methyl radical, [CH3] + [CH2]C=CCN[N+](=O)[O-] | 3.273 |
| C-C | ethyl radical, [CH2]C + [CH]=CCN[N+](=O)[O-] | 4.378 |
| C-C | [CH]=CCC + [CH2]N[N+](=O)[O-] | 4.155 |
| C-N | [CH2]C=CCC + [NH][N+](=O)[O-] | 3.317 |
| C-H | [CH2]CC=CCN[N+](=O)[O-] + hydrogen atom, [H] | 4.415 |
| C-H | C[CH]C=CCN[N+](=O)[O-] + hydrogen atom, [H] | 3.684 |
| C-H | CC[C]=CCN[N+](=O)[O-] + hydrogen atom, [H] | 4.681 |
| C-H | CCC=[C]CN[N+](=O)[O-] + hydrogen atom, [H] | 4.746 |
| C-H | CCC=C[CH]N[N+](=O)[O-] + hydrogen atom, [H] | 3.553 |
| N-H | CCC=CC[N][N+](=O)[O-] + hydrogen atom, [H] | 4.353 |
| N-N | CCC=CC[NH] + O=[N+][O-] | 2.229 |